## Reaction enthalpies from bond strengths (computed, gas phase, 298.15 K, bond dissociation enthalpies in kcal/mol, ±0.6 kcal/mol)

NCCC#CCCc1ccccc1 + ClCl -> Cl + NCCC#CCCc1ccc(Cl)cc1: ΔH -29.6 kcal/mol
  broken: H-C in NCCC#CCCc1ccccc1 112.9, Cl-Cl in ClCl 57.8
  formed: H-Cl in Cl 103.0, C-Cl in NCCC#CCCc1ccc(Cl)cc1 97.3

C#CCC(N)CC(C)=O + N -> CC(=O)CC(N)N + C#CC: ΔH 5.4 kcal/mol
  broken: C-C in C#CCC(N)CC(C)=O 72.7, N-H in N 107.2
  formed: C-N in CC(=O)CC(N)N 83.0, C-H in C#CC 91.5